# Enthalpies of homolysis, computed (isolated molecules, 298.15 K, some bonds left out, machine-learned potential, ±0.02 eV)

## CC(=O)n1ncc(O)n1

bond: radicals formed | enthalpy of homolysis (eV)
- C-N: C[C]=O (acetyl radical) + OC1=N[N]N=C1 | 3.807
- O-H: CC(=O)n1ncc([O])n1 + [H] (hydrogen atom) | 3.929
- C-C: [CH3] (methyl radical) + O=[C]n1ncc(O)n1 | 4.036
- C-H: [CH2]C(=O)n1ncc(O)n1 + [H] (hydrogen atom) | 4.235
- C-O: CC(=O)n1n[c]cn1 + [OH] (hydroxyl radical) | 5.163
- C-H: CC(=O)n1n[c]c(O)n1 + [H] (hydrogen atom) | 5.209

## CC(=O)n1nccn1

- C-C: [CH3] (methyl radical) + O=[C]n1nccn1 | 4.049
- C-H: [CH2]C(=O)n1nccn1 + [H] (hydrogen atom) | 4.229
- C-H: CC(=O)n1n[c]cn1 + [H] (hydrogen atom) | 5.168

## CC(=O)n1ncnn1

- C-C: [CH3] (methyl radical) + O=[C]n1ncnn1 | 4.110
- C-N: C[C]=O (acetyl radical) + C1=N[N]N=N1 | 4.205
- C-H: [CH2]C(=O)n1ncnn1 + [H] (hydrogen atom) | 4.227
- C-H: CC(=O)n1n[c]nn1 + [H] (hydrogen atom) | 5.276

## CC(=O)n1nnnc1C

- C-H: [CH2]c1nnnn1C(C)=O + [H] (hydrogen atom) | 4.058
- C-C: [CH3] (methyl radical) + Cc1nnnn1[C]=O | 4.119
- C-N: C[C]=O (acetyl radical) + CC1=NN=N[N]1 | 4.125
- C-H: [CH2]C(=O)n1nnnc1C + [H] (hydrogen atom) | 4.235
- C-C: CC(=O)n1[c]nnn1 + [CH3] (methyl radical) | 5.070